Vibrations, calculated (gas phase, harmonic)

CC(=O)N[C@@H]1CCN(S)C1, C6H12N2OS

Vibrational wavenumbers, cm⁻¹: 41, 54, 58, 86, 120, 201, 246, 282, 349, 376, 414, 458, 479, 496, 607, 649, 745, 791, 833, 903, 945, 954, 989, 1008, 1015, 1042, 1056, 1061, 1098, 1145, 1170, 1231, 1234, 1264, 1271, 1293, 1326, 1354, 1372, 1384, 1409, 1480, 1494, 1496, 1507, 1527, 1543, 1743, 2542, 2968, 2983, 3057, 3082, 3111, 3120, 3129, 3139, 3140, 3151, 3627
Zero-point energy: 115.3 kcal/mol
Entropy at 298.15 K (vibrations below 60 cm^-1 counted as 60): 440.6 J/(mol K)
Rotational constants (GHz): 2.615, 0.563, 0.519

C=CCC[C@@H](C=O)P(C)C, C8H15OP

Vibrational wavenumbers, cm⁻¹: 50, 61, 76, 117, 124, 164, 205, 209, 224, 250, 268, 284, 305, 336, 391, 444, 642, 664, 694, 710, 728, 826, 835, 878, 887, 921, 935, 944, 967, 990, 1011, 1026, 1044, 1091, 1149, 1183, 1244, 1262, 1320, 1324, 1333, 1335, 1367, 1387, 1423, 1459, 1466, 1467, 1482, 1484, 1487, 1494, 1692, 1751, 2937, 3026, 3029, 3032, 3037, 3040, 3071, 3095, 3117, 3120, 3123, 3130, 3138, 3152, 3232
Zero-point energy: 133.9 kcal/mol
Entropy at 298.15 K (vibrations below 60 cm^-1 counted as 60): 468.5 J/(mol K)
Rotational constants (GHz): 1.955, 0.659, 0.625

CC(=O)C[C@@H]1O[C@H]1c1ccc(N)cc1, C11H13NO2

Vibrational wavenumbers, cm⁻¹: 29, 41, 52, 83, 94, 151, 171, 197, 260, 281, 334, 355, 392, 412, 417, 460, 520, 541, 568, 614, 624, 648, 736, 770, 811, 824, 830, 845, 865, 912, 923, 954, 976, 992, 1033, 1052, 1076, 1091, 1130, 1143, 1145, 1194, 1202, 1232, 1268, 1273, 1308, 1311, 1328, 1355, 1381, 1400, 1459, 1464, 1478, 1484, 1497, 1565, 1635, 1658, 1677, 1773, 3041, 3056, 3113, 3117, 3121, 3132, 3166, 3167, 3173, 3184, 3196, 3570, 3673
Zero-point energy: 138.7 kcal/mol
Entropy at 298.15 K (vibrations below 60 cm^-1 counted as 60): 488.0 J/(mol K)
Rotational constants (GHz): 2.283, 0.257, 0.251